Dissociation curves of C=CCC(C)C and dimethyl ether, COC, C···C (computed, isolated molecules, molecules kept rigid in the shapes that they have in contact, zero with the same shapes far apart, ±0.4 kJ/mol)

distance (Å): energy (kJ/mol)
3.25: -5
3.45: -11
3.65: -12
3.85: -12
4.05: -10
4.35: -8
4.65: -6
5.15: -3
5.65: -2
6.65: -1
7.65: 0
9.65: 0